Conformers, computed (isolated molecules, atoms numbered as in the SMILES, hydrogens last, ±0.1 kcal/mol)

CS[C@@H]1C[C@@H](CO)OC1=O

conformer: shape | energy above the lowest (kcal/mol)
- 1: C1-S2-C3-C4 176°; C4-C5-C6-O7 56°; C5-C6-O7-H20 65° | 0.00
- 2: C1-S2-C3-C4 175°; C4-C5-C6-O7 179°; C5-C6-O7-H20 -58° | 0.75
- 3: C1-S2-C3-C4 -172°; C4-C5-C6-O7 54°; C5-C6-O7-H20 81° | 1.74
- 4: C1-S2-C3-C4 176°; C4-C5-C6-O7 -62°; C5-C6-O7-H20 -176° | 2.30
- 5: C1-S2-C3-C4 71°; C4-C5-C6-O7 54°; C5-C6-O7-H20 80° | 2.44

CS[C@@H]1C[C@H](CO)OC1=O

- 1: C1-S2-C3-C4 -180°; C4-C5-C6-O7 -177°; C5-C6-O7-H20 58° | 0.00
- 2: C1-S2-C3-C4 70°; C4-C5-C6-O7 -56°; C5-C6-O7-H20 -65° | 0.41
- 3: C1-S2-C3-C4 -172°; C4-C5-C6-O7 -179°; C5-C6-O7-H20 59° | 0.53
- 4: C1-S2-C3-C4 71°; C4-C5-C6-O7 -179°; C5-C6-O7-H20 57° | 1.10
- 5: C1-S2-C3-C4 -63°; C4-C5-C6-O7 -56°; C5-C6-O7-H20 -62° | 1.83

CS[C@@H]1C[C@@H](Cc2ccccc2)C(=O)O1

- 1: C1-S2-C3-C4 175°; C4-C5-C6-C7 50°; C5-C6-C7-C8 81° | 0.00
- 2: C1-S2-C3-C4 -174°; C4-C5-C6-C7 51°; C5-C6-C7-C8 80° | 0.32
- 3: C1-S2-C3-C4 175°; C4-C5-C6-C7 -64°; C5-C6-C7-C8 103° | 0.48
- 4: C1-S2-C3-C4 -176°; C4-C5-C6-C7 -68°; C5-C6-C7-C8 104° | 1.95

CS[C@@H]1C[C@H](Cc2ccccc2)C(=O)O1

- 1: C1-S2-C3-C4 60°; C4-C5-C6-C7 -51°; C5-C6-C7-C8 97° | 0.00
- 2: C1-S2-C3-C4 177°; C4-C5-C6-C7 64°; C5-C6-C7-C8 74° | 0.38
- 3: C1-S2-C3-C4 -175°; C4-C5-C6-C7 -50°; C5-C6-C7-C8 96° | 0.52
- 4: C1-S2-C3-C4 -176°; C4-C5-C6-C7 65°; C5-C6-C7-C8 77° | 0.77
- 5: C1-S2-C3-C4 60°; C4-C5-C6-C7 65°; C5-C6-C7-C8 79° | 1.69

CS[C@@H]1C[C@@H](Cc2ccccc2)OC1=O

- 1: C1-S2-C3-C4 -172°; C4-C5-C6-C7 51°; C5-C6-C7-C8 79° | 0.00
- 2: C1-S2-C3-C4 175°; C4-C5-C6-C7 52°; C5-C6-C7-C8 74° | 0.01
- 3: C1-S2-C3-C4 175°; C4-C5-C6-C7 -65°; C5-C6-C7-C8 -77° | 0.16
- 4: C1-S2-C3-C4 72°; C4-C5-C6-C7 51°; C5-C6-C7-C8 -97° | 0.81

CS[C@@H]1C[C@@H](Cl)C(=O)O1

- 1: C1-S2-C3-C4 174° | 0.00
- 2: C1-S2-C3-C4 -174° | 0.04
- 3: C1-S2-C3-C4 59° | 1.06
- 4: C1-S2-C3-C4 -76° | 3.04
- 5: C1-S2-C3-C4 -75° | 3.54